**Calculated bond lengths and angles (isolated molecules, atoms numbered as in the SMILES, hydrogens last)**

**C=CCC(C)(C)[C@H]1CC[C@@](S)([P@](C)CCO)CN1**

| bond | length (Å) |
| --- | --- |
| C1=C2 | 1.334 |
| C2-C3 | 1.499 |
| C3-C4 | 1.545 |
| C4-C5 | 1.531 |
| C4-C6 | 1.529 |
| C4-C7 | 1.545 |
| C7-C8 | 1.533 |
| C8-C9 | 1.529 |
| C9-C10 | 1.533 |
| C10-S11 | 1.823 |
| C10-P12 | 1.868 |
| P12-C13 | 1.835 |
| P12-C14 | 1.847 |
| C14-C15 | 1.525 |
| C15-O16 | 1.416 |
| C10-C17 | 1.543 |
| C17-N18 | 1.450 |
| N18-C7 | 1.463 |

| angle | value (degrees) |
| --- | --- |
| C1-C2-C3 | 124.2 |
| C2-C3-C4 | 117.5 |
| C3-C4-C5 | 106.9 |
| C3-C4-C6 | 110.3 |
| C3-C4-C7 | 113.6 |
| C5-C4-C6 | 108.0 |
| C5-C4-C7 | 108.9 |
| C6-C4-C7 | 109.0 |
| C4-C7-C8 | 114.6 |
| C4-C7-N18 | 111.3 |
| C8-C7-N18 | 111.9 |
| C7-C8-C9 | 110.3 |
| C8-C9-C10 | 112.3 |
| C9-C10-S11 | 110.6 |

**C=CCC(C)(C)[C@H]1CCC[C@H](O[C@H]2CC[C@@H](C(=O)O)C[C@H]2F)N1**

| bond | length (Å) |
| --- | --- |
| C1=C2 | 1.333 |
| C2-C3 | 1.497 |
| C3-C4 | 1.543 |
| C4-C5 | 1.528 |
| C4-C6 | 1.533 |
| C4-C7 | 1.546 |
| C7-C8 | 1.525 |
| C8-C9 | 1.525 |
| C9-C10 | 1.522 |
| C10-C11 | 1.519 |
| C11-O12 | 1.439 |
| O12-C13 | 1.408 |
| C13-C14 | 1.517 |
| C14-C15 | 1.526 |
| C15-C16 | 1.526 |
| C16-C17 | 1.514 |
| C17=O18 | 1.202 |
| C17-O19 | 1.349 |
| C16-C20 | 1.533 |
| C20-C21 | 1.516 |
| C21-F22 | 1.395 |
| C11-N23 | 1.438 |
| N23-C7 | 1.470 |
| C21-C13 | 1.523 |

| angle | value (degrees) |
| --- | --- |
| C1-C2-C3 | 124.4 |
| C2-C3-C4 | 114.3 |
| C3-C4-C5 | 109.9 |
| C3-C4-C6 | 110.5 |
| C3-C4-C7 | 110.7 |
| C5-C4-C6 | 107.7 |
| C5-C4-C7 | 109.1 |
| C6-C4-C7 | 108.9 |
| C4-C7-C8 | 114.8 |
| C4-C7-N23 | 110.3 |
| C8-C7-N23 | 107.9 |
| C7-C8-C9 | 110.4 |
| C8-C9-C10 | 110.0 |
| C9-C10-C11 | 110.2 |

**C=CCC(C)(C)N(COc1ccccc1)C1(C#N)CC1**

| bond | length (Å) |
| --- | --- |
| C1=C2 | 1.332 |
| C2-C3 | 1.496 |
| C3-C4 | 1.545 |
| C4-C5 | 1.532 |
| C4-C6 | 1.527 |
| C4-N7 | 1.487 |
| N7-C8 | 1.423 |
| C8-O9 | 1.430 |
| O9-C10 | 1.360 |
| C10:C11 | 1.393 |
| C11:C12 | 1.396 |
| C12:C13 | 1.386 |
| C13:C14 | 1.395 |
| C14:C15 | 1.384 |
| N7-C16 | 1.431 |
| C16-C17 | 1.456 |
| C17#N18 | 1.158 |
| C16-C19 | 1.513 |
| C19-C20 | 1.493 |
| C15:C10 | 1.397 |
| C20-C16 | 1.512 |

| angle | value (degrees) |
| --- | --- |
| C1-C2-C3 | 123.9 |
| C2-C3-C4 | 114.6 |
| C3-C4-C5 | 108.1 |
| C3-C4-C6 | 108.8 |
| C3-C4-N7 | 108.2 |
| C5-C4-C6 | 108.5 |
| C5-C4-N7 | 113.5 |
| C6-C4-N7 | 109.6 |
| C4-N7-C8 | 116.4 |
| C4-N7-C16 | 118.7 |
| C8-N7-C16 | 113.0 |
| N7-C8-O9 | 110.3 |
| C8-O9-C10 | 117.4 |
| O9-C10-C11 | 124.3 |

**C=CCC(C)(C)NC(=O)c1cccnc1**

| bond | length (Å) |
| --- | --- |
| C1=C2 | 1.334 |
| C2-C3 | 1.497 |
| C3-C4 | 1.540 |
| C4-C5 | 1.528 |
| C4-C6 | 1.525 |
| C4-N7 | 1.466 |
| N7-C8 | 1.356 |
| C8=O9 | 1.222 |
| C8-C10 | 1.500 |
| C10:C11 | 1.392 |
| C11:C12 | 1.385 |
| C12:C13 | 1.391 |
| C13:N14 | 1.334 |
| N14:C15 | 1.335 |
| C15:C10 | 1.394 |

| angle | value (degrees) |
| --- | --- |
| C1-C2-C3 | 123.7 |
| C2-C3-C4 | 114.3 |
| C3-C4-C5 | 111.2 |
| C3-C4-C6 | 108.4 |
| C3-C4-N7 | 106.1 |
| C5-C4-C6 | 110.3 |
| C5-C4-N7 | 110.6 |
| C6-C4-N7 | 110.2 |
| C4-N7-C8 | 124.7 |
| N7-C8-O9 | 124.1 |
| N7-C8-C10 | 115.4 |
| O9-C8-C10 | 120.6 |
| C8-C10-C11 | 118.0 |
| C8-C10-C15 | 123.9 |

**C=CCC(C)(C)c1nnc(S(N)(=O)=O)nc1C(F)(F)C(F)(F)F**

| bond | length (Å) |
| --- | --- |
| C1=C2 | 1.332 |
| C2-C3 | 1.497 |
| C3-C4 | 1.553 |
| C4-C5 | 1.533 |
| C4-C6 | 1.534 |
| C4-C7 | 1.530 |
| C7:N8 | 1.336 |
| N8:N9 | 1.331 |
| N9:C10 | 1.317 |
| C10-S11 | 1.795 |
| S11-N12 | 1.616 |
| S11=O13 | 1.420 |
| S11=O14 | 1.420 |
| C10:N15 | 1.328 |
| N15:C16 | 1.317 |
| C16-C17 | 1.524 |
| C17-F18 | 1.347 |
| C17-F19 | 1.350 |
| C17-C20 | 1.552 |
| C20-F21 | 1.325 |
| C20-F22 | 1.330 |
| C20-F23 | 1.318 |
| C16:C7 | 1.425 |

| angle | value (degrees) |
| --- | --- |
| C1-C2-C3 | 124.0 |
| C2-C3-C4 | 113.6 |
| C3-C4-C5 | 112.0 |
| C3-C4-C6 | 108.8 |
| C3-C4-C7 | 106.8 |
| C5-C4-C6 | 107.0 |
| C5-C4-C7 | 113.2 |
| C6-C4-C7 | 109.0 |
| C4-C7-N8 | 113.3 |
| C4-C7-C16 | 129.3 |
| N8-C7-C16 | 117.3 |
| C7-N8-N9 | 121.8 |
| N8-N9-C10 | 117.1 |
| N9-C10-S11 | 118.3 |

**C=CC[C@](C)(CC(C)C)[C@H]1[C@@H]2CCC[C@@H]2CC[C@@H]1[N+](=O)[O-]**

| bond | length (Å) |
| --- | --- |
| C1=C2 | 1.332 |
| C2-C3 | 1.498 |
| C3-C4 | 1.547 |
| C4-C5 | 1.536 |
| C4-C6 | 1.545 |
| C6-C7 | 1.538 |
| C7-C8 | 1.527 |
| C7-C9 | 1.527 |
| C4-C10 | 1.558 |
| C10-C11 | 1.547 |
| C11-C12 | 1.536 |
| C12-C13 | 1.522 |
| C13-C14 | 1.527 |
| C14-C15 | 1.546 |
| C15-C16 | 1.527 |
| C16-C17 | 1.520 |
| C17-C18 | 1.523 |
| C18-N19 | 1.508 |
| N19=O20 | 1.222 |
| N19-O21 | 1.223 |
| C18-C10 | 1.543 |
| C15-C11 | 1.563 |

| angle | value (degrees) |
| --- | --- |
| C1-C2-C3 | 124.0 |
| C2-C3-C4 | 114.9 |
| C3-C4-C5 | 108.2 |
| C3-C4-C6 | 108.3 |
| C3-C4-C10 | 109.8 |
| C5-C4-C6 | 110.6 |
| C5-C4-C10 | 109.0 |
| C6-C4-C10 | 110.8 |
| C4-C6-C7 | 120.3 |
| C6-C7-C8 | 113.8 |
| C6-C7-C9 | 108.4 |
| C8-C7-C9 | 108.8 |
| C4-C10-C11 | 114.1 |
| C4-C10-C18 | 112.3 |